# Geometry, computed (gas phase, Å, at the energy minimum)

## CS(=O)(=O)COC(=O)OCc1ccccc1, C10H12O5S

Rotational constants (GHz): 0.761, 0.336, 0.281

28
CS(=O)(=O)COC(=O)OCc1ccccc1 C10H12O5S
H -2.96 -0.72 0.45
C -1.14 1.72 -1.10
H -1.93 -1.55 -1.52
H 1.56 -0.71 3.88
O -0.76 -1.54 1.22
H -1.31 2.53 -0.40
S 2.61 -0.38 1.83
H -0.55 -1.21 -3.54
C -0.79 -0.47 1.76
C -1.73 0.47 -0.84
H 0.11 2.87 -2.40
C -1.51 -0.58 -1.73
H 0.49 0.99 -3.98
C -2.53 0.27 0.41
C -0.35 1.90 -2.22
C 1.21 -0.86 2.86
H 0.98 -1.90 2.67
C 2.04 -0.58 0.17
H 2.91 -0.38 -0.44
O 0.10 -0.02 2.66
O -1.70 0.48 1.57
O 2.87 1.01 2.05
O 3.61 -1.36 2.10
C -0.72 -0.39 -2.86
H -3.31 1.02 0.51
H 1.25 0.14 -0.04
C -0.13 0.85 -3.10
H 1.69 -1.60 0.03

## CC(C)[C@@H]1N[C@H]1C, C6H13N

Rotational constants (GHz): 4.801, 1.634, 1.339

20
CC(C)[C@@H]1N[C@H]1C C6H13N
C 0.57 -0.77 -0.67
C -0.05 0.60 1.46
H 0.42 -0.03 -2.70
H -0.80 1.87 3.02
C -1.16 1.36 2.13
H 1.94 0.38 -1.89
H -0.08 -2.74 -1.29
H -1.31 -1.50 -1.46
H 0.40 -0.19 2.05
H 1.67 -1.26 -2.48
H 0.65 2.30 0.57
H 1.37 -1.14 -0.02
C -0.01 0.45 -0.01
C -0.49 -1.85 -0.83
C 1.19 -0.40 -2.01
H -0.81 0.93 -0.56
H -0.91 -2.13 0.14
N 0.95 1.34 0.66
H -1.96 0.68 2.43
H -1.58 2.10 1.45

## CCc1ocnc1CCCc1cc2ccncc2cn1, C16H17N3O

Rotational constants (GHz): 0.538, 0.285, 0.269

37
CCc1ocnc1CCCc1cc2ccncc2cn1 C16H17N3O
C -1.44 -2.07 -3.61
H 0.36 -1.41 2.15
C 1.65 1.43 0.36
C 2.08 0.49 -1.49
H -0.41 3.11 2.57
H -2.09 -2.15 1.11
C -1.87 -1.32 0.43
H 1.90 2.58 2.13
H -0.24 1.37 2.46
H 1.64 -2.33 2.95
H -2.05 -3.72 -0.87
H -1.11 1.64 -1.82
C -1.31 -0.77 -3.18
N 1.65 1.61 -1.02
O 2.38 -0.44 -0.56
C -1.34 0.79 -1.21
C 1.19 2.50 1.30
C -1.84 -2.87 -1.51
H 3.38 -0.94 1.88
H 1.44 -2.43 1.20
C 1.39 -1.76 2.06
N -1.74 -0.14 0.97
H -2.28 2.45 1.34
C -1.47 0.92 0.15
C 2.10 0.18 0.64
H -1.11 0.03 -3.88
C -1.73 -1.58 -0.95
H -1.33 -2.31 -4.66
C 2.34 -0.59 1.88
H 2.23 0.21 -2.52
C -0.21 2.29 1.88
C -1.46 -0.49 -1.80
H -1.18 3.03 0.09
C -1.33 2.25 0.84
H 1.23 3.45 0.76
H 2.24 0.10 2.72
N -1.70 -3.13 -2.79

## C1CCC[C@@]23CCCC[C@@H]2OCC[C@@H]3CC1, C15H26O

Rotational constants (GHz): 0.852, 0.429, 0.348

42
C1CCC[C@@]23CCCC[C@@H]2OCC[C@@H]3CC1 C15H26O
C 0.32 1.70 -1.27
H 1.51 1.02 1.14
C -2.42 1.91 0.14
C 0.12 -1.99 0.12
H 0.37 -3.79 1.21
C -1.03 -0.06 1.15
C 0.40 -2.72 1.42
H 0.62 2.13 -0.31
C 0.04 0.18 -1.15
H 1.98 -0.28 -1.99
H -1.37 1.91 -2.58
C 0.79 -2.03 -2.12
H -0.23 -2.33 -2.40
C 0.94 -0.53 -2.17
H 0.69 -0.17 -3.18
H 1.11 -0.52 3.00
H -0.61 2.06 1.36
H -1.90 -0.64 0.81
H 2.32 -0.23 0.22
C 1.81 -0.81 2.22
H -2.01 1.49 2.20
H -0.99 -0.01 -1.46
H -0.40 -2.52 2.14
H -1.36 3.75 -0.15
H -0.46 3.39 -2.35
C 0.18 -0.44 0.26
O 1.06 -2.49 -0.81
H 1.92 -2.84 2.95
H 2.80 -0.52 2.58
C 1.75 -2.32 2.01
C -1.85 2.99 -0.77
C -0.85 2.51 -1.82
H 1.18 1.83 -1.93
C 1.51 -0.05 0.93
H -2.67 3.49 -1.28
C -1.48 1.40 1.26
H 1.49 -2.54 -2.78
H -0.89 -2.25 -0.24
H -0.83 -0.42 2.16
H -3.31 2.32 0.62
H -2.77 1.06 -0.46
H 2.54 -2.62 1.32